# Enthalpies of homolysis (computed, gas phase, 298.15 K, some bonds left out, from a machine-learned potential, ±0.5 kcal/mol)

## OCCPCCO

| bond | radicals formed | enthalpy of homolysis (kcal/mol) |
| --- | --- | --- |
| C-P | [CH2]CO + OCC[PH] | 74.1 |
| P-H | OCC[P]CCO + hydrogen atom ([H]) | 80.8 |
| C-C | [CH2]O + [CH2]PCCO | 83.2 |
| C-O | hydroxyl radical ([OH]) + [CH2]CPCCO | 94.2 |
| C-H | O[CH]CPCCO + hydrogen atom ([H]) | 94.3 |
| C-H | OC[CH]PCCO + hydrogen atom ([H]) | 95.2 |
| O-H | [O]CCPCCO + hydrogen atom ([H]) | 105.9 |

## CC1CC(S)CCC1=O

| bond | radicals formed | enthalpy of homolysis (kcal/mol) |
| --- | --- | --- |
| C-S | CC1C[CH]CCC1=O + sulfanyl radical ([SH]) | 74.5 |
| C-C | methyl radical ([CH3]) + O=C1[CH]CC(S)CC1 | 81.9 |
| S-H | CC1CC([S])CCC1=O + hydrogen atom ([H]) | 87.6 |
| C-H | C[C]1CC(S)CCC1=O + hydrogen atom ([H]) | 88.1 |
| C-H | CC1CC(S)C[CH]C1=O + hydrogen atom ([H]) | 92.1 |
| C-H | CC1C[C](S)CCC1=O + hydrogen atom ([H]) | 93.3 |
| C-H | CC1CC(S)[CH]CC1=O + hydrogen atom ([H]) | 97.9 |
| C-H | CC1[CH]C(S)CCC1=O + hydrogen atom ([H]) | 98.2 |
| C-H | [CH2]C1CC(S)CCC1=O + hydrogen atom ([H]) | 102.1 |

## OCc1cocc1Cl

| bond | radicals formed | enthalpy of homolysis (kcal/mol) |
| --- | --- | --- |
| C-O | hydroxyl radical ([OH]) + [CH2]c1cocc1Cl | 82.2 |
| C-H | O[CH]c1cocc1Cl + hydrogen atom ([H]) | 85.2 |
| C-Cl | OCc1[c]coc1 + chlorine atom ([Cl]) | 101.5 |
| O-H | [O]Cc1cocc1Cl + hydrogen atom ([H]) | 105.7 |
| C-C | [CH2]O + Clc1[c]coc1 | 108.2 |
| C-H | OCc1[c]occ1Cl + hydrogen atom ([H]) | 120.2 |
| C-H | OCc1co[c]c1Cl + hydrogen atom ([H]) | 121.5 |

## C=CC1CNCOC1

| bond | radicals formed | enthalpy of homolysis (kcal/mol) |
| --- | --- | --- |
| C-H | C=C[C]1CNCOC1 + hydrogen atom ([H]) | 86.2 |
| C-H | C=CC1[CH]NCOC1 + hydrogen atom ([H]) | 95.8 |
| C-H | C=CC1[CH]OCNC1 + hydrogen atom ([H]) | 96.6 |
| C-H | C=CC1CN[CH]OC1 + hydrogen atom ([H]) | 96.9 |
| N-H | C=CC1C[N]COC1 + hydrogen atom ([H]) | 98.8 |
| C-C | vinyl radical ([CH]=C) + [CH]1CNCOC1 | 101.8 |
| C-H | C=[C]C1CNCOC1 + hydrogen atom ([H]) | 108.0 |
| C-H | [CH]=CC1CNCOC1 + hydrogen atom ([H]) | 111.2 |

## Cc1c[nH]c(C=O)n1

| bond | radicals formed | enthalpy of homolysis (kcal/mol) |
| --- | --- | --- |
| C-H | [CH2]c1c[nH]c(C=O)n1 + hydrogen atom ([H]) | 91.8 |
| C-H | Cc1c[nH]c([C]=O)n1 + hydrogen atom ([H]) | 94.1 |
| C-C | Cc1c[nH][c]n1 + formyl radical ([CH]=O) | 105.9 |
| C-C | methyl radical ([CH3]) + O=Cc1n[c]c[nH]1 | 110.0 |
| C-H | Cc1[c][nH]c(C=O)n1 + hydrogen atom ([H]) | 120.1 |

## C#COc1cc(F)ns1

| bond | radicals formed | enthalpy of homolysis (kcal/mol) |
| --- | --- | --- |
| C-O | C#C[O] + Fc1c[c]sn1 | 63.9 |
| C-O | [C]#C + [O]c1cc(F)ns1 | 83.1 |
| C-H | C#COc1[c]c(F)ns1 + hydrogen atom ([H]) | 119.9 |
| C-F | C#COc1c[c]ns1 + fluorine atom ([F]) | 125.6 |
| C-H | [C]#COc1cc(F)ns1 + hydrogen atom ([H]) | 129.3 |

## N#CCCOC=O

| bond | radicals formed | enthalpy of homolysis (kcal/mol) |
| --- | --- | --- |
| C-C | [CH2]C#N + [CH2]OC=O | 81.8 |
| C-O | [CH2]CC#N + [O]C=O | 91.4 |
| C-H | N#C[CH]COC=O + hydrogen atom ([H]) | 94.3 |
| C-O | N#CCC[O] + formyl radical ([CH]=O) | 99.4 |
| C-H | N#CC[CH]OC=O + hydrogen atom ([H]) | 99.5 |
| C-H | N#CCCO[C]=O + hydrogen atom ([H]) | 100.1 |
| C-C | [C]#N + [CH2]COC=O | 120.1 |